Tautomeric equilibria, calculated (isolated molecules, 298.15 K, ±0.4 kcal/mol):

{"tautomer_a": "CCC(=O)CC(=O)OC", "tautomer_b": "CCC(=O)C=C(O)OC", "delta_h_a_to_b_kcal_per_mol": 5.7, "delta_g_a_to_b_kcal_per_mol": 6.9, "b_at_equilibrium": "<1"}
{"tautomer_a": "CCC(=O)CC(=O)OC", "tautomer_b": "CCC(O)=CC(=O)OC", "delta_h_a_to_b_kcal_per_mol": -2.3, "delta_g_a_to_b_kcal_per_mol": -1.1, "b_at_equilibrium": 86}
{"tautomer_a": "CCC(=O)CC(=O)OC", "tautomer_b": "CC=C(O)CC(=O)OC", "delta_h_a_to_b_kcal_per_mol": 7.6, "delta_g_a_to_b_kcal_per_mol": 8.3, "b_at_equilibrium": "<1"}
{"tautomer_a": "CCC(=O)CC(C)C", "tautomer_b": "CCC(O)=CC(C)C", "delta_h_a_to_b_kcal_per_mol": 11.7, "delta_g_a_to_b_kcal_per_mol": 11.8, "b_at_equilibrium": "<1"}
{"tautomer_a": "CCC(=O)CC(C)C", "tautomer_b": "CC=C(O)CC(C)C", "delta_h_a_to_b_kcal_per_mol": 11.7, "delta_g_a_to_b_kcal_per_mol": 11.4, "b_at_equilibrium": "<1"}
{"tautomer_a": "CCC(=O)CC=O", "tautomer_b": "CCC(=O)C=CO", "delta_h_a_to_b_kcal_per_mol": -4.6, "delta_g_a_to_b_kcal_per_mol": -3.4, "b_at_equilibrium": ">99"}
{"tautomer_a": "CCC(=O)CC=O", "tautomer_b": "CC=C(O)CC=O", "delta_h_a_to_b_kcal_per_mol": 8.8, "delta_g_a_to_b_kcal_per_mol": 9.3, "b_at_equilibrium": "<1"}
{"tautomer_a": "CCC(=O)CC=O", "tautomer_b": "CC=C(O)C=CO", "delta_h_a_to_b_kcal_per_mol": 11.9, "delta_g_a_to_b_kcal_per_mol": 12.3, "b_at_equilibrium": "<1"}
{"tautomer_a": "CCC(=O)CC=O", "tautomer_b": "CCC(O)=CC=O", "delta_h_a_to_b_kcal_per_mol": -3.8, "delta_g_a_to_b_kcal_per_mol": -2.4, "b_at_equilibrium": 98}
{"tautomer_a": "CCC(=O)CC=[N+]=[N-]", "tautomer_b": "CC=C(O)CC=[N+]=[N-]", "delta_h_a_to_b_kcal_per_mol": 10.4, "delta_g_a_to_b_kcal_per_mol": 10.2, "b_at_equilibrium": "<1"}
{"tautomer_a": "CCC(=O)CC=[N+]=[N-]", "tautomer_b": "CCC(O)=CC=[N+]=[N-]", "delta_h_a_to_b_kcal_per_mol": 5.9, "delta_g_a_to_b_kcal_per_mol": 6.4, "b_at_equilibrium": "<1"}
{"tautomer_a": "CCC(=O)CC=[N+]=[N-]", "tautomer_b": "CC=C(O)C=C[NH+]=[N-]", "delta_h_a_to_b_kcal_per_mol": 35.6, "delta_g_a_to_b_kcal_per_mol": 35.9, "b_at_equilibrium": "<1"}
{"tautomer_a": "CCC(=O)CC=[N+]=[N-]", "tautomer_b": "CCC(=O)C=C[NH+]=[N-]", "delta_h_a_to_b_kcal_per_mol": 27.8, "delta_g_a_to_b_kcal_per_mol": 28.7, "b_at_equilibrium": "<1"}